Proton affinity by substituent (computed, gas phase, 298.15 K, ±2 kJ/mol):

| substituent | molecule | product | proton affinity (kJ/mol) |
| --- | --- | --- | --- |
| vinyl | C=CCC(=O)N(C)CN | C=CCC(=[OH+])N(C)CN | 941 |
| nitro | CN(CN)C(=O)C[N+](=O)[O-] | CN(CN)C(=[OH+])C[N+](=O)[O-] | 894 |
| dimethylamino | CN(C)CC(=O)N(C)CN | CN(C)CC(=[OH+])N(C)CN | 963 |
| difluoromethyl | CN(CN)C(=O)CC(F)F | CN(CN)C(=[OH+])CC(F)F | 919 |
| bromo | CN(CN)C(=O)CBr | CN(CN)C(=[OH+])CBr | 919 |
| benzyl | CN(CN)C(=O)CCc1ccccc1 | CN(CN)C(=[OH+])CCc1ccccc1 | 946 |
| methylsulfonyl | CN(CN)C(=O)CS(C)(=O)=O | CN(CN)C(=[OH+])CS(C)(=O)=O | 908 |
| hydroxymethyl | CN(CN)C(=O)CCO | CN(CN)C(=[OH+])CCO | 942 |